Calculated positions (bohr), molecules relaxed and distorted. Atoms in the order of the SMILES, hydrogens last

Nc1ccc(CC(=O)OCC=O)cc1:

0.2735 hartree higher:
atom x y z
N1 -3.186 -4.106 5.654
C2 -2.866 -2.098 4.041
C3 -4.104 -1.704 1.614
C4 -3.306 0.127 -0.094
C5 -1.143 1.901 0.844
C6 -0.430 3.962 -1.098
C7 1.064 2.446 -3.363
O8 0.282 1.931 -5.567
O9 3.647 2.040 -2.562
C10 4.830 0.602 -4.448
C11 3.967 -1.885 -4.347
O12 5.143 -3.902 -5.913
C13 0.046 1.280 2.671
C14 -0.622 -0.343 4.277
H15 -5.184 -4.677 5.892
H16 -2.885 -4.042 7.666
H17 -5.627 -2.667 1.251
H18 -4.479 0.466 -1.690
H19 -1.939 4.632 -2.048
H20 0.709 5.173 -0.333
H21 6.851 0.948 -3.663
H22 4.758 1.497 -6.313
H23 2.531 -2.598 -3.292
H24 1.795 2.550 3.330
H25 0.277 -0.612 6.418

Relaxed:
atom x y z
N1 -3.505 -4.013 5.673
C2 -2.803 -2.065 4.041
C3 -4.091 -1.689 1.767
C4 -3.323 0.181 0.100
C5 -1.261 1.725 0.645
C6 -0.394 3.698 -1.226
C7 1.110 2.430 -3.280
O8 0.285 1.704 -5.272
O9 3.535 2.072 -2.570
C10 4.995 0.639 -4.324
C11 4.182 -2.103 -4.359
O12 5.223 -3.650 -5.662
C13 0.028 1.333 2.904
C14 -0.727 -0.533 4.588
H15 -5.327 -4.540 5.533
H16 -3.002 -3.739 7.487
H17 -5.695 -2.872 1.310
H18 -4.336 0.438 -1.661
H19 -2.001 4.620 -2.115
H20 0.774 5.106 -0.288
H21 6.939 0.762 -3.675
H22 4.840 1.410 -6.224
H23 2.602 -2.599 -3.089
H24 1.649 2.494 3.358
H25 0.301 -0.810 6.334

CC(=O)OCSC(=O)CBr:

0.0125 hartree higher:
atom x y z
C1 4.310 1.440 -4.112
C2 1.961 -0.137 -3.653
O3 0.195 -0.379 -5.063
O4 2.059 -1.209 -1.361
C5 -0.147 -2.629 -0.660
S6 -2.796 -0.627 0.227
C7 -2.044 -0.382 3.482
O8 -0.295 -1.507 4.516
C9 -3.660 1.510 4.921
Br10 -6.984 2.087 3.667
H11 5.932 0.291 -3.717
H12 4.262 2.986 -2.844
H13 4.298 2.126 -6.017
H14 -0.807 -3.871 -2.296
H15 0.280 -3.673 0.843
H16 -3.723 0.766 6.910
H17 -2.675 3.321 4.991

Relaxed:
atom x y z
C1 4.295 1.386 -4.096
C2 1.938 -0.105 -3.631
O3 0.183 -0.320 -5.057
O4 2.001 -1.209 -1.320
C5 -0.195 -2.618 -0.689
S6 -2.819 -0.644 0.206
C7 -2.055 -0.366 3.460
O8 -0.327 -1.454 4.471
C9 -3.634 1.470 4.986
Br10 -7.000 2.056 3.704
H11 5.951 0.247 -3.671
H12 4.315 3.014 -2.837
H13 4.328 2.016 -6.044
H14 -0.819 -3.735 -2.293
H15 0.319 -3.776 0.920
H16 -3.799 0.753 6.897
H17 -2.680 3.288 4.997